Heats of reaction, calculated (isolated molecules, 298.15 K, ±0.7 kcal/mol)

| reaction | reaction enthalpy (kcal/mol) | ΔG (kcal/mol) |
| --- | --- | --- |
| CN(C)CC=CCC(=O)OO + 1,3-butadiene, C=CC=C ⇌ CN(C)CC1CC=CCC1CC(=O)OO | -39.8 | -25.4 |
| CN(C)CC=CCC(=O)OO + water, O ⇌ CN(C)CC(O)CCC(=O)OO | -14.2 | -3.6 |
| CN(C)CC=CCC(=O)OO + water, O ⇌ CN(C)CCC(O)CC(=O)OO | -13.6 | -2.8 |
| CN(C)CC=CCC(=O)OO + methane, C ⇌ C=CCN(C)C + CCC(=O)OO | 4.3 | 0.5 |
| CN(C)CC=CCC(C)(C)C + chlorine, ClCl ⇌ CN(C)CC=CCC(C)(C)CCl + hydrogen chloride, Cl | -28.5 | -27.4 |
| CN(C)CC=CCC(C)(C)C + hydrogen, [H][H] ⇌ CN(C)CCCCC(C)(C)C | -26.5 | -17.7 |
| CN(C)CC=CCC(C)(C)C + hydrogen chloride, Cl ⇌ CN(C)CCC(Cl)CC(C)(C)C | -13.5 | -2.1 |
| CN(C)CC=CCC(C)(C)C + hydrogen chloride, Cl ⇌ CN(C)CC(Cl)CCC(C)(C)C | -14.1 | -3.2 |
| CN(C)CC=CCC1CC1 + hydrogen chloride, Cl ⇌ CN(C)CC(Cl)CCC1CC1 | -15.6 | -4.3 |
| CN(C)CC=CCC1CC1 + chlorine, ClCl ⇌ CN(C)C(Cl)C=CCC1CC1 + hydrogen chloride, Cl | -34.8 | -34.1 |
| CN(C)CC=CCC1CC1 + hydrogen bromide, Br ⇌ CN(C)CCC(Br)CC1CC1 | -18.1 | -6.7 |
| CN(C)CC=CCC1CC1 + hydrogen, [H][H] ⇌ CCCCC=CCN(C)C | -35.7 | -28.1 |
| CN(C)CC=CCCN + methane, C ⇌ CC=CCCN + trimethylamine, CN(C)C | 3.8 | 2.4 |
| CN(C)CC=CCCN + bromine, BrBr ⇌ CN(C)CC(Br)C(Br)CCN | -27.6 | -15.4 |
| CN(C)CC=CCCN + hydrogen chloride, Cl ⇌ CN(C)CC(Cl)CCCN | -13.5 | -1.2 |
| CN(C)CC=CCCN + chlorine, ClCl ⇌ CN(C)C(Cl)C=CCCN + hydrogen chloride, Cl | -34.1 | -33.7 |
| CN(C)CC=CCCO + hydrogen, [H][H] ⇌ CN(C)CCCCCO | -26.1 | -17.0 |
| CN(C)CC=CCCO ⇌ CN(C)CC=CCC=O + hydrogen, [H][H] | 19.5 | 9.4 |
| CN(C)CC=CCCO + water, O ⇌ CN(C)CCC(O)CCO | -10.9 | 0.0 |
| CN(C)CC=CCCO + water, O ⇌ CN(C)CC(O)CCCO | -10.0 | 0.3 |
| CN(C)CC=CCN(C)C + 1,3-butadiene, C=CC=C ⇌ CN(C)CC1CC=CCC1CN(C)C | -38.0 | -22.7 |
| CN(C)CC=CCN(C)C + hydrogen, [H][H] ⇌ CN(C)CCCCN(C)C | -27.2 | -17.9 |
| CN(C)CC=CCN(C)C + hydrogen bromide, Br ⇌ CN(C)CCC(Br)CN(C)C | -16.8 | -5.4 |
| CN(C)CC=CCN(C)C + methane, C ⇌ CC=CCN(C)C + trimethylamine, CN(C)C | 3.9 | 1.9 |
| CN(C)CC=CCS + bromine, BrBr ⇌ CN(C)CC(Br)C(Br)CS | -28.0 | -15.5 |
| CN(C)CC=CCS + hydrogen, [H][H] ⇌ CN(C)CCCCS | -27.4 | -18.3 |
| CN(C)CC=CCS + 1,3-butadiene, C=CC=C ⇌ CN(C)CC1CC=CCC1CS | -39.2 | -23.2 |
| CN(C)CC=CCS + chlorine, ClCl ⇌ CN(C)C(Cl)C=CCS + hydrogen chloride, Cl | -34.4 | -33.6 |
| CN(C)CC=CCS(C)(=O)=O + methane, C ⇌ CC=CCS(C)(=O)=O + trimethylamine, CN(C)C | 3.6 | 1.8 |
| CN(C)CC=CCS(C)(=O)=O + chlorine, ClCl ⇌ CN(C)C(Cl)C=CCS(C)(=O)=O + hydrogen chloride, Cl | -33.6 | -32.9 |
| CN(C)CC=CCS(C)(=O)=O + water, O ⇌ CN(C)CCC(O)CS(C)(=O)=O | -14.4 | -1.9 |
| CN(C)CC=CCS(C)(=O)=O + hydrogen bromide, Br ⇌ CN(C)CCC(Br)CS(C)(=O)=O | -15.3 | -3.8 |
| COC(=O)CC=CCBr + hydrogen bromide, Br ⇌ COC(=O)CCC(Br)CBr | -18.0 | -6.7 |
| COC(=O)CC=CCBr + hydrogen chloride, Cl ⇌ COC(=O)CC=CCCl + hydrogen bromide, Br | 2.6 | 2.6 |
| COC(=O)CC=CCBr + ammonia, N ⇌ COC(=O)CC=CCN + hydrogen bromide, Br | 5.5 | 6.1 |
| COC(=O)CC=CCBr + chlorine, ClCl ⇌ O=C(CC=CCBr)OCCl + hydrogen chloride, Cl | -27.7 | -26.7 |
| COC(=O)CC=CCC(C)(C)C + hydrogen bromide, Br ⇌ COC(=O)CC(Br)CCC(C)(C)C | -17.0 | -5.8 |
| COC(=O)CC=CCC(C)(C)C + 1,3-butadiene, C=CC=C ⇌ COC(=O)CC1CC=CCC1CC(C)(C)C | -36.8 | -21.0 |
| COC(=O)CC=CCC(C)(C)C + chlorine, ClCl ⇌ COC(=O)CC=CCC(C)(C)CCl + hydrogen chloride, Cl | -28.9 | -27.1 |
| COC(=O)CC=CCC(C)(C)C + chlorine, ClCl ⇌ COC(=O)C(Cl)C=CCC(C)(C)C + hydrogen chloride, Cl | -26.2 | -25.7 |
| COC(=O)CC=CCC(C)C + water, O ⇌ CC(C)CC=CCC(=O)O + methanol, CO | 4.8 | 3.5 |
| COC(=O)CC=CCC(C)C + hydrogen bromide, Br ⇌ COC(=O)CC(Br)CCC(C)C | -17.1 | -5.5 |
| COC(=O)CC=CCC(C)C + hydrogen bromide, Br ⇌ COC(=O)CCC(Br)CC(C)C | -17.2 | -5.6 |
| COC(=O)CC=CCC(C)C + chlorine, ClCl ⇌ COC(=O)CC=CCC(C)CCl + hydrogen chloride, Cl | -28.7 | -27.8 |
| COC(=O)CC=CCC(F)(F)F + water, O ⇌ COC(=O)CC(O)CCC(F)(F)F | -14.6 | -2.5 |
| COC(=O)CC=CCC(F)(F)F + bromine, BrBr ⇌ COC(=O)CC(Br)C(Br)CC(F)(F)F | -25.6 | -12.9 |
| COC(=O)CC=CCC(F)(F)F + water, O ⇌ methanol, CO + O=C(O)CC=CCC(F)(F)F | 5.0 | 3.6 |
| COC(=O)CC=CCC(F)(F)F + chlorine, ClCl ⇌ COC(=O)C(Cl)C=CCC(F)(F)F + hydrogen chloride, Cl | -25.2 | -24.3 |